# Calculated bonds broken and formed (gas phase, 298.15 K, bond dissociation enthalpies in kcal/mol, ±0.5 kcal/mol)

CC(C#N)S(C)(=O)=O + ClCl → Cl + CC(C#N)S(=O)(=O)CCl: ΔH -22.4 kcal/mol
  broken: H-C in CC(C#N)S(C)(=O)=O 104.9, Cl-Cl in ClCl 57.8
  formed: H-Cl in Cl 103.0, C-Cl in CC(C#N)S(=O)(=O)CCl 82.1